Conformers, computed (isolated molecules, atoms numbered as in the SMILES, hydrogens last, from a machine-learned potential, ±0.004 eV)

C[S@@](=O)CC(=O)Cc1ccco1

conformer: shape, ΔE (eV)
1: C1-S2-C4-C5 -62°; S2-C4-C5-O6 96°; C4-C5-C7-C8 -44°; C5-C7-C8-C9 110°, 0.000
2: C1-S2-C4-C5 -64°; S2-C4-C5-O6 92°; C4-C5-C7-C8 -65°; C5-C7-C8-C9 -93°, 0.049
3: C1-S2-C4-C5 -175°; S2-C4-C5-O6 -99°; C4-C5-C7-C8 48°; C5-C7-C8-C9 -107°, 0.073
4: C1-S2-C4-C5 71°; S2-C4-C5-O6 -89°; C4-C5-C7-C8 -52°; C5-C7-C8-C9 106°, 0.097
5: C1-S2-C4-C5 76°; S2-C4-C5-O6 -91°; C4-C5-C7-C8 48°; C5-C7-C8-C9 -119°, 0.118

C#Cc1ccsc1OC

1: S6-C7-O8-C9 0°, 0.000
2: S6-C7-O8-C9 -179°, 0.040

CC(C)(C)CC(C)(C)S

1: C1-C2-C5-C6 -169°; C2-C5-C6-C7 -48°; C5-C6-S9-H27 165°, 0.000
2: C1-C2-C5-C6 -168°; C2-C5-C6-C7 76°; C5-C6-S9-H27 61°, 0.021
3: C1-C2-C5-C6 81°; C2-C5-C6-C7 -169°; C5-C6-S9-H27 75°, 0.045

CN(C)C[C@@H](N)C=O

1: C1-N2-C4-C5 -165°; N2-C4-C5-N6 55°; C4-C5-N6-H18 -41°; C4-C5-C7-O8 96°, 0.000
2: C1-N2-C4-C5 -72°; N2-C4-C5-N6 -51°; C4-C5-N6-H18 154°; C4-C5-C7-O8 -136°, 0.012
3: C1-N2-C4-C5 -79°; N2-C4-C5-N6 173°; C4-C5-N6-H18 -94°; C4-C5-C7-O8 -135°, 0.045
4: C1-N2-C4-C5 -166°; N2-C4-C5-N6 56°; C4-C5-N6-H18 58°; C4-C5-C7-O8 9°, 0.055
5: C1-N2-C4-C5 -67°; N2-C4-C5-N6 90°; C4-C5-N6-H18 67°; C4-C5-C7-O8 -121°, 0.085

COC(=O)n1nnnc1/N=C/c1c(C)cc(C=O)cc1O

1: C1-O2-C3-O4 0°; O2-C3-N5-N6 1°; N8-C9-N10-C11 4°; N10-C11-C12-C13 179°; C15-C16-C17-O18 0°; hydrogen bond O21-H···N10 1.74 Å, 0.000
2: C1-O2-C3-O4 0°; O2-C3-N5-N6 1°; N8-C9-N10-C11 -3°; N10-C11-C12-C13 -180°; C15-C16-C17-O18 -180°; hydrogen bond O21-H···N10 1.74 Å, 0.029
3: C1-O2-C3-O4 0°; O2-C3-N5-N6 178°; N8-C9-N10-C11 1°; N10-C11-C12-C13 180°; C15-C16-C17-O18 0°; hydrogen bond O21-H···N10 1.70 Å, 0.032

COC(=O)n1nnnc1/N=C\c1c(C)cc(C=O)cc1O

1: C1-O2-C3-O4 2°; O2-C3-N5-N6 16°; N8-C9-N10-C11 73°; N10-C11-C12-C13 111°; C15-C16-C17-O18 -1°; hydrogen bond O21-H···N8 1.84 Å, 0.000
2: C1-O2-C3-O4 3°; O2-C3-N5-N6 22°; N8-C9-N10-C11 65°; N10-C11-C12-C13 -125°; C15-C16-C17-O18 -1°; hydrogen bond O21-H···O4 2.01 Å, 0.045